**Computed conformers (gas phase, atoms numbered as in the SMILES, hydrogens last, machine-learned potential, ±0.1 kcal/mol)**

**C#CCOc1cccc(Cl)c1**

| conformer | shape | energy above the lowest (kcal/mol) |
| --- | --- | --- |
| 1 | C2-C3-O4-C5 73°; C3-O4-C5-C6 177° | 0.00 |
| 2 | C2-C3-O4-C5 75°; C3-O4-C5-C6 -6° | 0.15 |
| 3 | C2-C3-O4-C5 -180°; C3-O4-C5-C6 180° | 0.70 |

18
C#CCOc1cccc(Cl)c1 conformer 1, 0.00 kcal/mol
C 3.04 1.59 0.73
C 2.02 1.85 0.14
C 0.79 2.17 -0.58
O 0.28 1.08 -1.34
C -0.29 0.05 -0.66
C -0.82 -0.97 -1.45
C -1.43 -2.06 -0.86
C -1.53 -2.15 0.53
C -0.99 -1.13 1.29
Cl -1.09 -1.23 3.02
C -0.37 -0.03 0.73
H 3.93 1.35 1.26
H 0.98 2.95 -1.31
H 0.03 2.53 0.12
H -0.74 -0.88 -2.53
H -1.85 -2.84 -1.48
H -2.01 -3.00 1.00
H 0.06 0.72 1.37

18
C#CCOc1cccc(Cl)c1 conformer 2, 0.15 kcal/mol
C 1.79 0.68 -3.02
C 0.65 0.56 -2.66
C -0.74 0.42 -2.22
O -0.93 -0.62 -1.28
C -0.51 -0.40 -0.00
C 0.19 0.72 0.42
C 0.55 0.84 1.76
C 0.22 -0.15 2.68
C -0.47 -1.27 2.23
Cl -0.90 -2.51 3.35
C -0.84 -1.41 0.90
H 2.80 0.78 -3.34
H -1.36 0.15 -3.07
H -1.11 1.36 -1.82
H 0.48 1.49 -0.28
H 1.09 1.71 2.08
H 0.50 -0.06 3.72
H -1.39 -2.28 0.56

18
C#CCOc1cccc(Cl)c1 conformer 3, 0.70 kcal/mol
C -1.15 -4.08 1.58
C -0.60 -3.13 1.10
C 0.10 -1.99 0.52
O -0.77 -0.87 0.55
C -0.28 0.29 0.03
C -1.15 1.38 0.07
C -0.74 2.60 -0.44
C 0.53 2.77 -0.98
C 1.38 1.67 -1.00
Cl 2.97 1.84 -1.67
C 1.00 0.43 -0.51
H -1.65 -4.92 2.00
H 1.01 -1.78 1.09
H 0.38 -2.22 -0.51
H -2.14 1.24 0.49
H -1.42 3.44 -0.41
H 0.86 3.72 -1.37
H 1.70 -0.39 -0.55

**NS(=O)(=O)c1ccnc2cnccc12**

| conformer | shape | energy above the lowest (kcal/mol) |
| --- | --- | --- |
| 1 | H15-N1-S2-O3 140°; N1-S2-C5-C6 114° | 0.00 |
| 2 | H15-N1-S2-O3 180°; N1-S2-C5-C6 111° | 0.10 |
| 3 | H15-N1-S2-O3 -2°; N1-S2-C5-C6 0° | 0.79 |

**C=C(C)C[SiH2]c1ccc(F)cc1**

| conformer | shape | energy above the lowest (kcal/mol) |
| --- | --- | --- |
| 1 | C1-C2-C4-Si5 84°; C2-C4-Si5-C6 50°; C4-Si5-C6-C7 -89° | 0.00 |
| 2 | C1-C2-C4-Si5 95°; C2-C4-Si5-C6 -64°; C4-Si5-C6-C7 76° | 0.17 |
| 3 | C1-C2-C4-Si5 96°; C2-C4-Si5-C6 179°; C4-Si5-C6-C7 93° | 0.86 |
| 4 | C1-C2-C4-Si5 5°; C2-C4-Si5-C6 63°; C4-Si5-C6-C7 56° | 2.13 |

**CC(=O)[C@@H]1CC[C@@H](CC#N)C1**

| conformer | shape | energy above the lowest (kcal/mol) |
| --- | --- | --- |
| 1 | C1-C2-C4-C5 -84°; C6-C7-C8-C9 57° | 0.00 |
| 2 | C1-C2-C4-C5 -155°; C6-C7-C8-C9 60° | 0.25 |
| 3 | C1-C2-C4-C5 -74°; C6-C7-C8-C9 -61° | 0.44 |
| 4 | C1-C2-C4-C5 -160°; C6-C7-C8-C9 176° | 0.65 |